## Enthalpies of isomers (computed, isolated molecules, 298.15 K, machine-learned potential, ±1 kJ/mol)

### C10H17ClFNO3

isomer                                     relative enthalpy (kJ/mol)
CCO[C@@](N)(C(=O)O)[C@]1(Cl)CCCC[C@H]1F    0.0
CCO[C@@](N)(C(=O)O)[C@@]1(Cl)CCCC[C@@H]1F  0.5
CCO[C@@](N)(C(=O)O)[C@]1(Cl)CCCC[C@@H]1F   6.4
CCO[C@@](N)(C(=O)O)[C@@]1(Cl)CCCC[C@H]1F   13.5

### C7H15BrO2

isomer                         relative enthalpy (kJ/mol)
CC(C)(C)[C@@H](O)[C@H](O)CBr   0.0
CC(C)(C)[C@@H](O)[C@@H](O)CBr  4.4